# Calculated effects of one substituent (gas phase, 298.15 K, machine-learned potential, ±0.02 eV)

## Bond dissociation enthalpy

substituent,molecule,product,bond dissociation enthalpy (eV)
H,CC(N)(O)F,CC([NH])(O)F + [H],4.565
cyanomethyl,N#CCCC(N)(O)F,N#CCCC([NH])(O)F + [H],4.605
hydroxymethyl,NC(O)(F)CCO,[NH]C(O)(F)CCO + [H],4.608
propynyl,CC#CCC(N)(O)F,CC#CCC([NH])(O)F + [H],4.627
chloro,NC(O)(F)CCl,[NH]C(O)(F)CCl + [H],4.635
methylthio,CSCC(N)(O)F,CSCC([NH])(O)F + [H],4.647

## Hydrogenation of the C=O bond with [H][H]

substituent,molecule,product,reaction enthalpy (eV)
H,CN(C)C(=O)C=O,CN(C)C(=O)CO,-1.065
chloromethyl,CN(C)C(=O)C(=O)CCl,CN(C)C(=O)C(O)CCl,-0.934
benzyl,CN(C)C(=O)C(=O)Cc1ccccc1,CN(C)C(=O)C(O)Cc1ccccc1,-0.858
ethyl,CCC(=O)C(=O)N(C)C,CCC(O)C(=O)N(C)C,-0.833
4-(trifluoromethyl)phenyl,CN(C)C(=O)C(=O)c1ccc(C(F)(F)F)cc1,CN(C)C(=O)C(O)c1ccc(C(F)(F)F)cc1,-0.828
4-methoxyphenyl,COc1ccc(C(=O)C(=O)N(C)C)cc1,COc1ccc(C(O)C(=O)N(C)C)cc1,-0.732

## Proton affinity

substituent,molecule,product,proton affinity (eV)
cyano,N#CCC(O)COS(=O)(=O)O,N#CCC([OH2+])COS(=O)(=O)O,8.002
fluoro,O=S(=O)(O)OCC(O)CF,O=S(=O)(O)OCC([OH2+])CF,8.222
trifluoromethyl,O=S(=O)(O)OCC(O)CC(F)(F)F,O=S(=O)(O)OCC([OH2+])CC(F)(F)F,8.230
chloro,O=S(=O)(O)OCC(O)CCl,O=S(=O)(O)OCC([OH2+])CCl,8.292
H,CC(O)COS(=O)(=O)O,CC([OH2+])COS(=O)(=O)O,8.366
vinyl,C=CCC(O)COS(=O)(=O)O,C=CCC([OH2+])COS(=O)(=O)O,8.520
cyclopropyl,O=S(=O)(O)OCC(O)CC1CC1,O=S(=O)(O)OCC([OH2+])CC1CC1,8.613